# Bond dissociation enthalpy by substituent (calculated, isolated molecules, 298.15 K, ±0.02 eV)

substituent: molecule; product; bond dissociation enthalpy (eV)
methylthio: CSC=C=CCN; CSC=C=C[CH]N + [H]; 3.341
phenoxy: NCC=C=COc1ccccc1; N[CH]C=C=COc1ccccc1 + [H]; 3.359
amino: NC=C=CCN; N[CH]C=C=CN + [H]; 3.377
formyl: NCC=C=CC=O; N[CH]C=C=CC=O + [H]; 3.413
oxiranyl: NCC=C=CC1CO1; N[CH]C=C=CC1CO1 + [H]; 3.418
4-methylphenyl: Cc1ccc(C=C=CCN)cc1; Cc1ccc(C=C=C[CH]N)cc1 + [H]; 3.424
H: C=C=CCN; C=C=C[CH]N + [H]; 3.433

4-chlorophenyl: C#CCOC(=N)Cc1ccc(Cl)cc1; C#CCOC(=[N])Cc1ccc(Cl)cc1 + [H]; 4.182
H: C#CCOC(C)=N; C#CCOC(C)=[N] + [H]; 4.280
cyanomethyl: C#CCOC(=N)CCC#N; C#CCOC(=[N])CCC#N + [H]; 4.299
vinyl: C#CCOC(=N)CC=C; C#CCOC(=[N])CC=C + [H]; 4.316
methylthio: C#CCOC(=N)CSC; C#CCOC(=[N])CSC + [H]; 4.337
methoxycarbonyl: C#CCOC(=N)CC(=O)OC; C#CCOC(=[N])CC(=O)OC + [H]; 4.356
2-furyl: C#CCOC(=N)Cc1ccco1; C#CCOC(=[N])Cc1ccco1 + [H]; 4.384

H: isopropylbenzene, CC(C)c1ccccc1; CC(C)c1[c]cccc1 + [H]; 4.852
formyl: CC(C)c1cccc(C=O)c1; CC(C)c1[c]ccc(C=O)c1 + [H]; 4.861
methoxycarbonyl: COC(=O)c1cccc(C(C)C)c1; COC(=O)c1cc[c]c(C(C)C)c1 + [H]; 4.863
hydroxymethyl: CC(C)c1cccc(CO)c1; CC(C)c1[c]ccc(CO)c1 + [H]; 4.863
acetyl: CC(=O)c1cccc(C(C)C)c1; CC(=O)c1cc[c]c(C(C)C)c1 + [H]; 4.864
carboxy: CC(C)c1cccc(C(=O)O)c1; CC(C)c1[c]ccc(C(=O)O)c1 + [H]; 4.864
aminomethyl: CC(C)c1cccc(CN)c1; CC(C)c1[c]ccc(CN)c1 + [H]; 4.866
ethyl: CCc1cccc(C(C)C)c1; CCc1cc[c]c(C(C)C)c1 + [H]; 4.866
methyl: Cc1cccc(C(C)C)c1; Cc1cc[c]c(C(C)C)c1 + [H]; 4.867
benzyl: CC(C)c1cccc(Cc2ccccc2)c1; CC(C)c1[c]ccc(Cc2ccccc2)c1 + [H]; 4.868
ethynyl: C#Cc1cccc(C(C)C)c1; C#Cc1cc[c]c(C(C)C)c1 + [H]; 4.868
tert-butyl: CC(C)c1cccc(C(C)(C)C)c1; CC(C)c1[c]ccc(C(C)(C)C)c1 + [H]; 4.869
isopropyl: CC(C)c1cccc(C(C)C)c1; CC(C)c1[c]ccc(C(C)C)c1 + [H]; 4.870
carbamoyl: CC(C)c1cccc(C(N)=O)c1; CC(C)c1[c]ccc(C(N)=O)c1 + [H]; 4.870
vinyl: C=Cc1cccc(C(C)C)c1; C=Cc1cc[c]c(C(C)C)c1 + [H]; 4.870
phenyl: CC(C)c1cccc(-c2ccccc2)c1; CC(C)c1[c]ccc(-c2ccccc2)c1 + [H]; 4.870
cyclopropyl: CC(C)c1cccc(C2CC2)c1; CC(C)c1[c]ccc(C2CC2)c1 + [H]; 4.872
cyano: CC(C)c1cccc(C#N)c1; CC(C)c1[c]ccc(C#N)c1 + [H]; 4.874
trifluoromethyl: CC(C)c1cccc(C(F)(F)F)c1; CC(C)c1[c]ccc(C(F)(F)F)c1 + [H]; 4.874
methylsulfonyl: CC(C)c1cccc(S(C)(=O)=O)c1; CC(C)c1[c]ccc(S(C)(=O)=O)c1 + [H]; 4.875
methylthio: CSc1cccc(C(C)C)c1; CSc1cc[c]c(C(C)C)c1 + [H]; 4.886
mercapto: CC(C)c1cccc(S)c1; CC(C)c1[c]ccc(S)c1 + [H]; 4.887
bromo: CC(C)c1cccc(Br)c1; CC(C)c1[c]ccc(Br)c1 + [H]; 4.887
nitro: CC(C)c1cccc([N+](=O)[O-])c1; CC(C)c1[c]ccc([N+](=O)[O-])c1 + [H]; 4.887
chloro: CC(C)c1cccc(Cl)c1; CC(C)c1[c]ccc(Cl)c1 + [H]; 4.889
acetoxy: CC(=O)Oc1cccc(C(C)C)c1; CC(=O)Oc1cc[c]c(C(C)C)c1 + [H]; 4.891
amino: CC(C)c1cccc(N)c1; CC(C)c1[c]ccc(N)c1 + [H]; 4.899
methoxy: COc1cccc(C(C)C)c1; COc1cc[c]c(C(C)C)c1 + [H]; 4.900
acetamido: CC(=O)Nc1cccc(C(C)C)c1; CC(=O)Nc1cc[c]c(C(C)C)c1 + [H]; 4.901
dimethylamino: CC(C)c1cccc(N(C)C)c1; CC(C)c1[c]ccc(N(C)C)c1 + [H]; 4.903
hydroxy: CC(C)c1cccc(O)c1; CC(C)c1[c]ccc(O)c1 + [H]; 4.903
fluoro: CC(C)c1cccc(F)c1; CC(C)c1[c]ccc(F)c1 + [H]; 4.921